Computed enthalpies of homolysis (isolated molecules, 298.15 K, some bonds left out, ±2 kJ/mol):

C#CCCO[SiH3]:

bond,radicals formed,enthalpy of homolysis (kJ/mol)
C-C,C#C[CH2] + [CH2]O[SiH3],321
C-H,C#C[CH]CO[SiH3] + [H],379
Si-H,C#CCCO[SiH2] + [H],388
C-H,C#CC[CH]O[SiH3] + [H],404
C-O,C#CC[CH2] + [O][SiH3],407
O-Si,C#CCC[O] + [SiH3],469
C-C,[C]#C + [CH2]CO[SiH3],527
C-H,[C]#CCCO[SiH3] + [H],558

[N-]=[N+]=NC=COc1ccccc1:

bond,radicals formed,enthalpy of homolysis (kJ/mol)
C-O,[N-]=[N+]=NC=C[O] + [c]1ccccc1,284
C-O,[CH]=CN=[N+]=[N-] + [O]c1ccccc1,332
C-N,[N]=[N+]=[N-] + [CH]=COc1ccccc1,364
C-H,[N-]=[N+]=NC=[C]Oc1ccccc1 + [H],458
C-H,[N-]=[N+]=N[C]=COc1ccccc1 + [H],462
C-H,[N-]=[N+]=NC=COc1c[c]ccc1 + [H],472
C-H,[N-]=[N+]=NC=COc1[c]cccc1 + [H],476
C-H,[N-]=[N+]=NC=COc1cc[c]cc1 + [H],476

ONc1ccco1:

bond,radicals formed,enthalpy of homolysis (kJ/mol)
N-O,[OH] + [NH]c1ccco1,157
N-H,O[N]c1ccco1 + [H],296
O-H,[O]Nc1ccco1 + [H],307
C-N,[NH]O + [c]1ccco1,381
C-H,ONc1c[c]co1 + [H],501
C-H,ONc1cc[c]o1 + [H],501
C-H,ONc1[c]cco1 + [H],503

C=Cc1c[nH]c2cc(C(=O)O)ccc12:

bond,radicals formed,enthalpy of homolysis (kJ/mol)
N-H,C=CC1=C[N]c2cc(C(=O)O)ccc21 + [H],366
C-H,C=[C]c1c[nH]c2cc(C(=O)O)ccc12 + [H],433
C-C,C=Cc1c[nH]c2c[c]ccc12 + O=[C]O,453
O-H,C=Cc1c[nH]c2cc(C([O])=O)ccc12 + [H],456
C-O,C=Cc1c[nH]c2cc([C]=O)ccc12 + [OH],457
C-H,[CH]=Cc1c[nH]c2cc(C(=O)O)ccc12 + [H],462
C-H,C=Cc1c[nH]c2cc(C(=O)O)c[c]c12 + [H],468
C-H,C=Cc1c[nH]c2cc(C(=O)O)[c]cc12 + [H],477
C-H,C=Cc1c[nH]c2[c]c(C(=O)O)ccc12 + [H],480
C-H,C=Cc1[c][nH]c2cc(C(=O)O)ccc12 + [H],500
C-C,[CH]=C + O=C(O)c1ccc2[c]c[nH]c2c1,517

CSc1nc(F)c[nH]1:

bond,radicals formed,enthalpy of homolysis (kJ/mol)
C-S,[CH3] + Fc1c[nH]c([S])n1,264
N-H,CSC1=NC(F)=C[N]1 + [H],347
C-S,C[S] + Fc1c[nH][c]n1,386
C-H,[CH2]Sc1nc(F)c[nH]1 + [H],401
C-H,CSc1nc(F)[c][nH]1 + [H],495
C-F,CSc1n[c]c[nH]1 + [F],541

CN(C=CN)CCC(=O)O:

bond,radicals formed,enthalpy of homolysis (kJ/mol)
C-N,[CH3] + NC=C[N]CCC(=O)O,243
C-N,C[N]C=CN + [CH2]CC(=O)O,251
C-C,[CH2]N(C)C=CN + [CH2]C(=O)O,336
N-H,CN(C=C[NH])CCC(=O)O + [H],340
C-H,CN([CH]CC(=O)O)C=CN + [H],385
C-H,[CH2]N(C=CN)CCC(=O)O + [H],395
C-C,[CH2]CN(C)C=CN + O=[C]O,396
C-N,C[N]CCC(=O)O + [CH]=CN,397
C-H,CN(C=CN)C[CH]C(=O)O + [H],402
C-N,[CH]=CN(C)CCC(=O)O + [NH2],427
C-H,CN(C=[C]N)CCC(=O)O + [H],449
C-H,CN([C]=CN)CCC(=O)O + [H],451
C-O,CN(C=CN)CC[C]=O + [OH],459